Bond dissociation enthalpy by substituent, calculated (gas phase, 298.15 K, machine-learned potential, ±0.5 kcal/mol)

substituent,molecule,product,bond dissociation enthalpy (kcal/mol)
formyl,CCN(C=O)CC=O,CCN([CH]C=O)C=O + [H],81.0
4-pyridyl,CCN(C=O)Cc1ccncc1,CCN([CH]c1ccncc1)C=O + [H],85.4
methoxycarbonyl,CCN(C=O)CC(=O)OC,CCN([CH]C(=O)OC)C=O + [H],86.0
cyclobutyl,CCN(C=O)CC1CCC1,CCN([CH]C1CCC1)C=O + [H],93.1
H,CCN(C)C=O,[CH2]N(C=O)CC + [H],93.1
trifluoromethoxy,CCN(C=O)COC(F)(F)F,CCN([CH]OC(F)(F)F)C=O + [H],96.7

substituent,molecule,product,bond dissociation enthalpy (kcal/mol)
amino,NC#CCc1ccncc1,[C]#CN + [CH2]c1ccncc1,96.2
methylthio,CSC#CCc1ccncc1,[C]#CSC + [CH2]c1ccncc1,99.7
acetamido,CC(=O)NC#CCc1ccncc1,[C]#CNC(C)=O + [CH2]c1ccncc1,100.6
4-methoxyphenyl,COc1ccc(C#CCc2ccncc2)cc1,[C]#Cc1ccc(OC)cc1 + [CH2]c1ccncc1,108.3
acetoxy,CC(=O)OC#CCc1ccncc1,[C]#COC(C)=O + [CH2]c1ccncc1,110.4
H,C#CCc1ccncc1,[C]#C + [CH2]c1ccncc1,112.1

substituent,molecule,product,bond dissociation enthalpy (kcal/mol)
dimethylamino,CN(C)COC(=O)C(O)CN,CN(C)CO[C]=O + NC[CH]O,87.0
methylthio,CSCOC(=O)C(O)CN,CSCO[C]=O + NC[CH]O,87.0
methoxy,COCOC(=O)C(O)CN,COCO[C]=O + NC[CH]O,87.1
fluoro,NCC(O)C(=O)OCF,NC[CH]O + O=[C]OCF,87.7
aminomethyl,NCCOC(=O)C(O)CN,NCCO[C]=O + NC[CH]O,88.0
acetamido,CC(=O)NCOC(=O)C(O)CN,CC(=O)NCO[C]=O + NC[CH]O,88.0
cyclopropyl,NCC(O)C(=O)OCC1CC1,NC[CH]O + O=[C]OCC1CC1,88.0
bromo,NCC(O)C(=O)OCBr,NC[CH]O + O=[C]OCBr,88.2
ethyl,CCCOC(=O)C(O)CN,CCCO[C]=O + NC[CH]O,88.3
amino,NCOC(=O)C(O)CN,NCO[C]=O + NC[CH]O,88.3
isopropyl,CC(C)COC(=O)C(O)CN,CC(C)CO[C]=O + NC[CH]O,88.5
phenyl,NCC(O)C(=O)OCc1ccccc1,NC[CH]O + O=[C]OCc1ccccc1,88.5
methyl,CCOC(=O)C(O)CN,CCO[C]=O + NC[CH]O,88.6
vinyl,C=CCOC(=O)C(O)CN,C=CCO[C]=O + NC[CH]O,88.7
tert-butyl,CC(C)(C)COC(=O)C(O)CN,CC(C)(C)CO[C]=O + NC[CH]O,88.8
acetoxy,CC(=O)OCOC(=O)C(O)CN,CC(=O)OCO[C]=O + NC[CH]O,88.8
H,COC(=O)C(O)CN,CO[C]=O + NC[CH]O,88.9
ethynyl,C#CCOC(=O)C(O)CN,C#CCO[C]=O + NC[CH]O,89.2
chloro,NCC(O)C(=O)OCCl,NC[CH]O + O=[C]OCCl,89.4
mercapto,NCC(O)C(=O)OCS,NC[CH]O + O=[C]OCS,89.4
methoxycarbonyl,COC(=O)COC(=O)C(O)CN,COC(=O)CO[C]=O + NC[CH]O,89.5
benzyl,NCC(O)C(=O)OCCc1ccccc1,NC[CH]O + O=[C]OCCc1ccccc1,89.6
hydroxy,NCC(O)C(=O)OCO,NC[CH]O + O=[C]OCO,89.6
trifluoromethyl,NCC(O)C(=O)OCC(F)(F)F,NC[CH]O + O=[C]OCC(F)(F)F,89.9
cyano,N#CCOC(=O)C(O)CN,N#CCO[C]=O + NC[CH]O,90.6
formyl,NCC(O)C(=O)OCC=O,NC[CH]O + O=[C]OCC=O,91.0
carboxy,NCC(O)C(=O)OCC(=O)O,NC[CH]O + O=[C]OCC(=O)O,91.3
acetyl,CC(=O)COC(=O)C(O)CN,CC(=O)CO[C]=O + NC[CH]O,91.4
nitro,NCC(O)C(=O)OC[N+](=O)[O-],NC[CH]O + O=[C]OC[N+](=O)[O-],92.2
methylsulfonyl,CS(=O)(=O)COC(=O)C(O)CN,CS(=O)(=O)CO[C]=O + NC[CH]O,92.3
hydroxymethyl,NCC(O)C(=O)OCCO,NC[CH]O + O=[C]OCCO,92.5
carbamoyl,NCC(O)C(=O)OCC(N)=O,NC[CH]O + NC(=O)CO[C]=O,93.4